## Geometry and vibrations of N[C@H](F)c1onc(/C(Br)=C/c2nc(C(=O)C(=O)O)ns2)c1C=O, C11H6BrFN4O5S, computed (gas phase, Å, at the energy minimum)

29
C11H6BrFN4O5S
N -4.7789 -2.7550 -2.0410
C -4.4479 -1.3952 -1.9128
F -4.2830 -0.7446 -3.1496
C -3.1503 -1.2392 -1.1854
O -2.1217 -1.9596 -1.6329
N -0.9949 -1.6867 -0.8623
C -1.3800 -0.7954 0.0182
C -0.3889 -0.2911 0.9729
Br -0.9484 -0.2677 2.7699
C 0.8422 0.0744 0.5918
C 1.9472 0.5390 1.4047
N 3.0953 0.8574 0.8398
C 3.9633 1.2501 1.8050
C 5.3555 1.6248 1.4175
O 6.2815 1.6393 2.1846
C 5.5282 2.0838 -0.0287
O 4.9320 3.0260 -0.4709
O 6.4480 1.3700 -0.6789
N 3.5828 1.2649 3.0652
S 2.0283 0.7675 3.1149
C -2.7645 -0.4671 -0.1300
C -3.5727 0.5241 0.5945
O -4.7672 0.6480 0.4385
H -5.6826 -2.8842 -2.4688
H -4.0758 -3.2803 -2.5402
H -5.2235 -0.8546 -1.3800
H 1.0647 0.0222 -0.4664
H 6.5343 1.7562 -1.5609
H -3.0233 1.1729 1.2913

Vibrational wavenumbers, cm⁻¹: 15, 20, 28, 31, 42, 44, 59, 72, 98, 104, 132, 136, 155, 172, 185, 209, 232, 252, 270, 295, 328, 353, 366, 376, 391, 442, 463, 488, 525, 567, 580, 607, 620, 634, 650, 675, 698, 726, 731, 772, 774, 781, 802, 817, 850, 886, 897, 924, 951, 970, 1011, 1068, 1082, 1132, 1208, 1221, 1238, 1272, 1290, 1332, 1346, 1374, 1394, 1411, 1438, 1445, 1479, 1495, 1508, 1656, 1673, 1681, 1748, 1779, 1819, 2993, 3154, 3187, 3542, 3641, 3756
Zero-point energy: 110.9 kcal/mol
Entropy at 298.15 K (vibrations below 60 cm^-1 counted as 60): 664.4 J/(mol K)
Rotational constants (GHz): 0.370, 0.085, 0.074